# Deprotonation enthalpies of Clc1cc[nH]c1 (computed, gas phase, 298.15 K, ±1.8 kJ/mol)

| ion formed | atom | deprotonation enthalpy (kJ/mol) |
| --- | --- | --- |
| Clc1cc[n-]c1 | N | 1463 |